# Reaction energies (calculated, isolated molecules, 298.15 K, ±0.04 eV)

| reaction | type | reaction enthalpy (eV) |
| --- | --- | --- |
| NCCC(=O)Nc1cccc(CN)c1 + ClCl -> NCc1cccc(NC(=O)CC(N)Cl)c1 + Cl | chlorination of a saturated carbon | -1.451 |
| NCCC(=O)Nc1cccc(CN)c1 + ClCl -> NCCC(=O)Nc1cccc(CN)c1Cl + Cl | chlorination of the aromatic ring | -1.255 |
| NCCC(=O)Nc1cccc(CN)c1 + ClCl -> NCCC(=O)Nc1cc(CN)ccc1Cl + Cl | chlorination of the aromatic ring | -1.249 |
| NCCC(=O)Nc1cccc(CN)c1 + O[N+](=O)[O-] -> NCCC(=O)Nc1cc(CN)ccc1[N+](=O)[O-] + O | nitration of the aromatic ring with nitric acid | -1.258 |
| NCCC(=O)Nc1cccc(CO)c1 + ClCl -> NCCC(=O)Nc1cc(Cl)cc(CO)c1 + Cl | chlorination of the aromatic ring | -1.283 |
| NCCC(=O)Nc1cccc(CO)c1 + O[N+](=O)[O-] -> NCCC(=O)Nc1cc(CO)cc([N+](=O)[O-])c1 + O | nitration of the aromatic ring with nitric acid | -1.351 |
| NCCC(=O)Nc1cccc(CO)c1 + ClCl -> NCCC(=O)Nc1ccc(Cl)c(CO)c1 + Cl | chlorination of the aromatic ring | -1.199 |
| NCCC(=O)Nc1cccc(CO)c1 + C -> CC(=O)Nc1cccc(CO)c1 + CCN | exchange of groups with methane | 0.263 |